Geometry and vibrations of CC(=O)Nc1nc(CCC[C@H]2CN[C@@H]3OCS[C@H]3C2)no1, C13H20N4O3S, computed (isolated molecules, Å, at the energy minimum):

Vibrational wavenumbers, cm⁻¹: 23, 33, 46, 50, 73, 82, 98, 108, 138, 163, 186, 196, 198, 249, 275, 296, 308, 323, 348, 380, 387, 394, 422, 445, 461, 500, 526, 542, 556, 564, 610, 625, 647, 720, 729, 765, 791, 802, 808, 853, 870, 900, 911, 924, 936, 944, 958, 964, 1003, 1019, 1039, 1041, 1066, 1076, 1079, 1102, 1112, 1116, 1124, 1147, 1158, 1164, 1189, 1216, 1229, 1238, 1251, 1261, 1273, 1299, 1302, 1308, 1329, 1338, 1345, 1355, 1371, 1381, 1394, 1400, 1412, 1421, 1425, 1437, 1470, 1472, 1484, 1487, 1489, 1498, 1504, 1512, 1517, 1519, 1590, 1656, 1791, 2883, 2936, 3013, 3025, 3043, 3046, 3050, 3051, 3061, 3063, 3073, 3089, 3092, 3100, 3116, 3134, 3146, 3179, 3516, 3608
Zero-point energy: 214.1 kcal/mol
Entropy at 298.15 K (vibrations below 60 cm^-1 counted as 60): 604.5 J/(mol K)
Rotational constants (GHz): 0.366, 0.222, 0.156

41
CC(=O)Nc1nc(CCC[C@H]2CN[C@@H]3OCS[C@H]3C2)no1
N -0.6896 1.4340 0.3400
C -0.2230 -0.3286 -2.9688
H 2.5103 0.0242 -1.9710
O 1.8432 2.3842 -3.8923
C -0.8238 -3.1651 -0.9656
C 1.1717 3.5490 2.5087
H -1.3860 2.0914 0.0102
C 1.5014 1.4661 -3.1859
H -2.5597 -2.3621 0.0238
H 1.9746 4.2323 2.2531
N 0.2471 -1.1549 -2.0846
H -1.6136 -2.1065 2.2831
H 3.0300 1.7265 -1.7738
H 0.4912 4.0050 3.2288
N 0.3522 0.7537 -3.5581
C 0.4535 -0.3320 2.3545
C -0.8159 -2.0173 -1.9210
H -0.8211 2.0249 2.3718
H 0.4379 -0.9974 0.3219
H 1.2355 -1.0299 2.6564
H -1.2350 -4.0225 -1.4964
C -1.6624 -2.9177 0.3007
H -2.1026 0.2452 1.4183
H 0.2078 -3.4005 -0.7042
H -0.1337 1.1437 -4.3507
C -0.0911 1.9416 1.5438
C -0.2924 -0.8733 1.1257
C -1.3260 0.1440 0.6428
N -1.8550 -1.7578 -2.6638
S 1.8475 1.9961 3.2658
H -2.0067 -3.8851 0.6681
H -0.2344 -0.2230 3.1985
H -0.1273 -2.8904 1.7949
O -1.4645 -0.5994 -3.3764
C 2.1868 1.0610 -1.9218
O 0.4965 3.1999 1.3223
C 1.0284 1.0190 1.9818
H 1.4780 1.1462 -1.0971
H -1.8160 -0.2057 -0.2646
C -0.9218 -2.2255 1.4436
H 1.7084 0.9066 1.1374